## Conformers (calculated, isolated molecules, atoms numbered as in the SMILES, hydrogens last, from a machine-learned potential, ±0.1 kcal/mol)

### CCc1ccc(C[C@H](CCO)c2conn2)c(NC)c1

conformer: shape | relative energy (kcal/mol)
- 1: C1-C2-C3-C4 89°; C5-C6-C7-C8 105°; C6-C7-C8-C9 -65°; C7-C8-C9-C10 175°; C8-C9-C10-O11 -54° | 0.00
- 2: C1-C2-C3-C4 -87°; C5-C6-C7-C8 -101°; C6-C7-C8-C9 -172°; C7-C8-C9-C10 -40°; C8-C9-C10-O11 -50°; hydrogen bond O11-H···N16 2.06 Å | 1.33
- 3: C1-C2-C3-C4 -87°; C5-C6-C7-C8 -79°; C6-C7-C8-C9 -61°; C7-C8-C9-C10 165°; C8-C9-C10-O11 80°; hydrogen bond O11-H···N16 2.02 Å | 1.84
- 4: C1-C2-C3-C4 -7°; C5-C6-C7-C8 -70°; C6-C7-C8-C9 -61°; C7-C8-C9-C10 -77°; C8-C9-C10-O11 63° | 2.31
- 5: C1-C2-C3-C4 -88°; C5-C6-C7-C8 107°; C6-C7-C8-C9 -59°; C7-C8-C9-C10 -62°; C8-C9-C10-O11 -177° | 2.44

### CCc1ccc(CN)c(P(C)C)c1NC(C)=O

- 1: C1-C2-C3-C4 -14°; C5-C6-C7-N8 -108°; C6-C7-N8-H27 53°; C6-C9-P10-C11 12°; C9-C13-N14-C15 -112° | 0.00
- 2: C1-C2-C3-C4 -95°; C5-C6-C7-N8 103°; C6-C7-N8-H27 69°; C6-C9-P10-C11 138°; C9-C13-N14-C15 -101° | 0.89
- 3: C1-C2-C3-C4 -100°; C5-C6-C7-N8 -16°; C6-C7-N8-H27 177°; C6-C9-P10-C11 30°; C9-C13-N14-C15 -105° | 1.66
- 4: C1-C2-C3-C4 -100°; C5-C6-C7-N8 -81°; C6-C7-N8-H27 62°; C6-C9-P10-C11 -52°; C9-C13-N14-C15 -110° | 1.71
- 5: C1-C2-C3-C4 -21°; C5-C6-C7-N8 -82°; C6-C7-N8-H27 62°; C6-C9-P10-C11 -55°; C9-C13-N14-C15 -116° | 1.86

### CCc1ccc(CNC[C@H]2C[C@H]2OC(=O)c2cn[nH]c2)cc1

- 1: C1-C2-C3-C4 -83°; C5-C6-C7-N8 -89°; C6-C7-N8-C9 -68°; C7-N8-C9-C10 -180°; N8-C9-C10-C11 -153° | 0.00
- 2: C1-C2-C3-C4 80°; C5-C6-C7-N8 -178°; C6-C7-N8-C9 73°; C7-N8-C9-C10 77°; N8-C9-C10-C11 -167° | 0.38
- 3: C1-C2-C3-C4 -77°; C5-C6-C7-N8 -60°; C6-C7-N8-C9 -74°; C7-N8-C9-C10 -177°; N8-C9-C10-C11 -156° | 0.92
- 4: C1-C2-C3-C4 88°; C5-C6-C7-N8 -36°; C6-C7-N8-C9 -82°; C7-N8-C9-C10 80°; N8-C9-C10-C11 -169° | 2.00
- 5: C1-C2-C3-C4 -96°; C5-C6-C7-N8 -131°; C6-C7-N8-C9 69°; C7-N8-C9-C10 -168°; N8-C9-C10-C11 59° | 2.62

### CCc1ccc(COc2ccccc2/C=N/O)cn1

- 1: C1-C2-C3-C4 -109°; C5-C6-C7-O8 -37°; C6-C7-O8-C9 -72°; C7-O8-C9-C10 -3°; C13-C14-C15-N16 3° | 0.00
- 2: C1-C2-C3-C4 104°; C5-C6-C7-O8 -60°; C6-C7-O8-C9 177°; C7-O8-C9-C10 3°; C13-C14-C15-N16 -5° | 0.19
- 3: C1-C2-C3-C4 -103°; C5-C6-C7-O8 -53°; C6-C7-O8-C9 177°; C7-O8-C9-C10 3°; C13-C14-C15-N16 -4° | 0.21
- 4: C1-C2-C3-C4 -103°; C5-C6-C7-O8 83°; C6-C7-O8-C9 -180°; C7-O8-C9-C10 0°; C13-C14-C15-N16 3° | 0.30
- 5: C1-C2-C3-C4 -105°; C5-C6-C7-O8 154°; C6-C7-O8-C9 -73°; C7-O8-C9-C10 2°; C13-C14-C15-N16 -3° | 0.64

### CCc1ccc(CS(N)(=O)=O)c(CO)c1

- 1: C1-C2-C3-C4 -90°; C5-C6-C7-S8 -93°; C6-C7-S8-N9 60°; C7-S8-N9-H25 128°; C6-C12-C13-O14 -105°; hydrogen bond O14-H···O10 1.98 Å | 0.00
- 2: C1-C2-C3-C4 -90°; C5-C6-C7-S8 -72°; C6-C7-S8-N9 -44°; C7-S8-N9-H25 -50°; C6-C12-C13-O14 -68°; hydrogen bond N9-H···O14 2.07 Å | 0.57
- 3: C1-C2-C3-C4 -99°; C5-C6-C7-S8 72°; C6-C7-S8-N9 44°; C7-S8-N9-H25 49°; C6-C12-C13-O14 68°; hydrogen bond N9-H···O14 2.08 Å | 0.59
- 4: C1-C2-C3-C4 94°; C5-C6-C7-S8 -84°; C6-C7-S8-N9 -177°; C7-S8-N9-H25 116°; C6-C12-C13-O14 -95°; hydrogen bond O14-H···O11 1.97 Å | 0.62
- 5: C1-C2-C3-C4 -90°; C5-C6-C7-S8 -87°; C6-C7-S8-N9 -179°; C7-S8-N9-H25 115°; C6-C12-C13-O14 -97°; hydrogen bond O14-H···O10 1.97 Å | 0.65

### CCc1ccc(CSc2nc[nH]n2)cc1

- 1: C1-C2-C3-C4 -82°; C5-C6-C7-S8 71°; C6-C7-S8-C9 70°; C7-S8-C9-N10 30° | 0.00
- 2: C1-C2-C3-C4 -92°; C5-C6-C7-S8 -109°; C6-C7-S8-C9 70°; C7-S8-C9-N10 29° | 0.02
- 3: C1-C2-C3-C4 -88°; C5-C6-C7-S8 -105°; C6-C7-S8-C9 74°; C7-S8-C9-N10 28° | 0.05
- 4: C1-C2-C3-C4 90°; C5-C6-C7-S8 -87°; C6-C7-S8-C9 179°; C7-S8-C9-N10 -180° | 0.17